# Conformers, computed (gas phase, atoms numbered as in the SMILES, hydrogens last, ±0.1 kcal/mol)

## CC(=O)C[C@@H](C)CC#N

conformer: shape | relative energy (kcal/mol)
- 1: C1-C2-C4-C5 173°; C2-C4-C5-C6 171°; C4-C5-C7-C8 -59° | 0.00
- 2: C1-C2-C4-C5 -167°; C2-C4-C5-C6 70°; C4-C5-C7-C8 -60° | 1.03
- 3: C1-C2-C4-C5 179°; C2-C4-C5-C6 -64°; C4-C5-C7-C8 55° | 1.27
- 4: C1-C2-C4-C5 178°; C2-C4-C5-C6 169°; C4-C5-C7-C8 179° | 1.33
- 5: C1-C2-C4-C5 -170°; C2-C4-C5-C6 70°; C4-C5-C7-C8 177° | 1.97

## CC(=O)C[C@@H](C)CC(N)=O

- 1: C1-C2-C4-C5 -91°; C2-C4-C5-C6 175°; C4-C5-C7-C8 -64°; C5-C7-C8-N9 93°; C7-C8-N9-H22 -175°; hydrogen bond N9-H···O3 2.06 Å | 0.00
- 2: C1-C2-C4-C5 106°; C2-C4-C5-C6 -61°; C4-C5-C7-C8 59°; C5-C7-C8-N9 -104°; C7-C8-N9-H22 172°; hydrogen bond N9-H···O3 2.13 Å | 0.05
- 3: C1-C2-C4-C5 157°; C2-C4-C5-C6 158°; C4-C5-C7-C8 51°; C5-C7-C8-N9 95°; C7-C8-N9-H22 -165° | 0.59
- 4: C1-C2-C4-C5 179°; C2-C4-C5-C6 167°; C4-C5-C7-C8 146°; C5-C7-C8-N9 -80°; C7-C8-N9-H22 170°; hydrogen bond N9-H···O3 2.26 Å | 0.69
- 5: C1-C2-C4-C5 154°; C2-C4-C5-C6 179°; C4-C5-C7-C8 -55°; C5-C7-C8-N9 -107°; C7-C8-N9-H22 -177° | 1.04